## Computed effects of one substituent (gas phase, 298.15 K, ±3 kJ/mol)

### Bond dissociation enthalpy

substituent	molecule	product	bond dissociation enthalpy (kJ/mol)
H	C=CC(OC(C)=O)SC	C=[C]C(OC(C)=O)SC + [H]	459
isopropyl	C=CC(OC(=O)CC(C)C)SC	C=[C]C(OC(=O)CC(C)C)SC + [H]	461
dimethylphosphino	C=CC(OC(=O)CP(C)C)SC	C=[C]C(OC(=O)CP(C)C)SC + [H]	461
methylthio	C=CC(OC(=O)CSC)SC	C=[C]C(OC(=O)CSC)SC + [H]	462
cyano	C=CC(OC(=O)CC#N)SC	C=[C]C(OC(=O)CC#N)SC + [H]	463

### Loss of carbon dioxide

substituent	molecule	product	reaction enthalpy (kJ/mol)
phenyl	O=C(O)CNc1ccccc1	CNc1ccccc1 + O=C=O	-24
4-aminophenyl	Nc1ccc(NCC(=O)O)cc1	CNc1ccc(N)cc1 + O=C=O	-24
silyl	O=C(O)CN[SiH3]	CN[SiH3] + O=C=O	-23
dimethylphosphino	CP(C)NCC(=O)O	CNP(C)C + O=C=O	-22
cyclobutyl	O=C(O)CNC1CCC1	CNC1CCC1 + O=C=O	-22